Enthalpies of homolysis (calculated, gas phase, 298.15 K, from a machine-learned potential, ±0.6 kcal/mol)

COCC(=CCC(=O)O)C1CC1:

bond: radicals formed | enthalpy of homolysis (kcal/mol)
C-C: COC[C]=CCC(=O)O + [CH]1CC1 | 109.6
C-H: COCC(=[C]CC(=O)O)C1CC1 + hydrogen atom ([H]) | 109.6
C-O: COCC(=CC[C]=O)C1CC1 + hydroxyl radical ([OH]) | 109.6
O-H: COCC(=CCC([O])=O)C1CC1 + hydrogen atom ([H]) | 109.4
C-H: COCC(=CCC(=O)O)C1[CH]C1 + hydrogen atom ([H]) | 108.8
C-H: [CH2]OCC(=CCC(=O)O)C1CC1 + hydrogen atom ([H]) | 97.5
C-C: [CH]=C(COC)C1CC1 + [CH2]C(=O)O | 97.2
C-H: COCC(=CCC(=O)O)[C]1CC1 + hydrogen atom ([H]) | 95.4
C-C: [CH2]OC + O=C(O)CC=[C]C1CC1 | 93.9
C-O: methyl radical ([CH3]) + [O]CC(=CCC(=O)O)C1CC1 | 84.8
C-H: CO[CH]C(=CCC(=O)O)C1CC1 + hydrogen atom ([H]) | 82.6
C-H: COCC(=C[CH]C(=O)O)C1CC1 + hydrogen atom ([H]) | 80.8
C-C: [CH2]C=C(COC)C1CC1 + O=[C]O | 77.7
C-O: methoxy radical (C[O]) + [CH2]C(=CCC(=O)O)C1CC1 | 72.2

COCC(=CCN)C1CC1:

C-H: COCC(=CCN)C1[CH]C1 + hydrogen atom ([H]) | 108.4
C-C: COC[C]=CCN + [CH]1CC1 | 107.9
C-H: COCC(=[C]CN)C1CC1 + hydrogen atom ([H]) | 107.8
N-H: COCC(=CC[NH])C1CC1 + hydrogen atom ([H]) | 100.4
C-H: [CH2]OCC(=CCN)C1CC1 + hydrogen atom ([H]) | 96.3
C-H: COCC(=CCN)[C]1CC1 + hydrogen atom ([H]) | 93.8
C-C: [CH2]OC + NCC=[C]C1CC1 | 92.4
C-C: [CH]=C(COC)C1CC1 + [CH2]N | 92.2
C-O: methyl radical ([CH3]) + NCC=C(C[O])C1CC1 | 84.2
C-H: CO[CH]C(=CCN)C1CC1 + hydrogen atom ([H]) | 81.4
C-H: COCC(=C[CH]N)C1CC1 + hydrogen atom ([H]) | 75.0
C-O: methoxy radical (C[O]) + [CH2]C(=CCN)C1CC1 | 71.0
C-N: [CH2]C=C(COC)C1CC1 + amino radical ([NH2]) | 69.1

COCC(=Cc1ccc(C(F)(F)F)cc1)C1CC1:

C-F: COCC(=Cc1ccc([C](F)F)cc1)C1CC1 + fluorine atom ([F]) | 118.4
C-C: [CH]=C(COC)C1CC1 + FC(F)(F)c1cc[c]cc1 | 116.1
C-H: COCC(=Cc1c[c]c(C(F)(F)F)cc1)C1CC1 + hydrogen atom ([H]) | 113.9
C-H: COCC(=Cc1[c]cc(C(F)(F)F)cc1)C1CC1 + hydrogen atom ([H]) | 112.2
C-C: COCC(=Cc1cc[c]cc1)C1CC1 + F[C](F)F | 111.0
C-H: COCC(=Cc1ccc(C(F)(F)F)cc1)C1[CH]C1 + hydrogen atom ([H]) | 108.4
C-C: COC[C]=Cc1ccc(C(F)(F)F)cc1 + [CH]1CC1 | 108.0
C-H: COCC(=[C]c1ccc(C(F)(F)F)cc1)C1CC1 + hydrogen atom ([H]) | 101.8
C-H: [CH2]OCC(=Cc1ccc(C(F)(F)F)cc1)C1CC1 + hydrogen atom ([H]) | 96.6
C-C: [CH2]OC + FC(F)(F)c1ccc(C=[C]C2CC2)cc1 | 91.9
C-H: COCC(=Cc1ccc(C(F)(F)F)cc1)[C]1CC1 + hydrogen atom ([H]) | 91.6
C-O: methyl radical ([CH3]) + [O]CC(=Cc1ccc(C(F)(F)F)cc1)C1CC1 | 83.5
C-H: CO[CH]C(=Cc1ccc(C(F)(F)F)cc1)C1CC1 + hydrogen atom ([H]) | 78.1
C-O: methoxy radical (C[O]) + [CH2]C(=Cc1ccc(C(F)(F)F)cc1)C1CC1 | 68.0

COCC(=Cc1ccccc1)C1CC1:

C-C: [CH]=C(COC)C1CC1 + phenyl radical ([c]1ccccc1) | 115.3
C-H: COCC(=Cc1cc[c]cc1)C1CC1 + hydrogen atom ([H]) | 112.8
C-H: COCC(=Cc1c[c]ccc1)C1CC1 + hydrogen atom ([H]) | 112.3
C-H: COCC(=Cc1[c]cccc1)C1CC1 + hydrogen atom ([H]) | 112.0
C-H: COCC(=Cc1ccccc1)C1[CH]C1 + hydrogen atom ([H]) | 108.4
C-C: COC[C]=Cc1ccccc1 + [CH]1CC1 | 107.7
C-H: COCC(=[C]c1ccccc1)C1CC1 + hydrogen atom ([H]) | 102.1
C-H: [CH2]OCC(=Cc1ccccc1)C1CC1 + hydrogen atom ([H]) | 96.2
C-H: COCC(=Cc1ccccc1)[C]1CC1 + hydrogen atom ([H]) | 93.1
C-C: [CH2]OC + [C](=Cc1ccccc1)C1CC1 | 93.0
C-O: methyl radical ([CH3]) + [O]CC(=Cc1ccccc1)C1CC1 | 83.9
C-H: CO[CH]C(=Cc1ccccc1)C1CC1 + hydrogen atom ([H]) | 78.7
C-O: methoxy radical (C[O]) + [CH2]C(=Cc1ccccc1)C1CC1 | 69.2

COc1ccc(C(=CCl)C2CC2)cc1:

C-H: COc1[c]cc(C(=CCl)C2CC2)cc1 + hydrogen atom ([H]) | 112.5
C-H: COc1c[c]c(C(=CCl)C2CC2)cc1 + hydrogen atom ([H]) | 112.1
C-C: COc1cc[c]cc1 + ClC=[C]C1CC1 | 112.0
C-H: COc1ccc(C(=[C]Cl)C2CC2)cc1 + hydrogen atom ([H]) | 108.8
C-H: COc1ccc(C(=CCl)C2[CH]C2)cc1 + hydrogen atom ([H]) | 108.0
C-O: methoxy radical (C[O]) + ClC=C(c1cc[c]cc1)C1CC1 | 102.1
C-C: COc1ccc([C]=CCl)cc1 + [CH]1CC1 | 101.9
C-H: [CH2]Oc1ccc(C(=CCl)C2CC2)cc1 + hydrogen atom ([H]) | 97.7
C-Cl: [CH]=C(c1ccc(OC)cc1)C1CC1 + chlorine atom ([Cl]) | 95.2
C-H: COc1ccc(C(=CCl)[C]2CC2)cc1 + hydrogen atom ([H]) | 94.2
C-O: methyl radical ([CH3]) + [O]c1ccc(C(=CCl)C2CC2)cc1 | 62.7

COc1ccc(C(=C[N+](=O)[O-])C2CC2)cc1:

C-H: COc1ccc(C(=[C][N+](=O)[O-])C2CC2)cc1 + hydrogen atom ([H]) | 115.2
C-H: COc1[c]cc(C(=C[N+](=O)[O-])C2CC2)cc1 + hydrogen atom ([H]) | 112.8
C-H: COc1c[c]c(C(=C[N+](=O)[O-])C2CC2)cc1 + hydrogen atom ([H]) | 112.3
C-C: COc1cc[c]cc1 + O=[N+]([O-])C=[C]C1CC1 | 111.8
C-H: COc1ccc(C(=C[N+](=O)[O-])C2[CH]C2)cc1 + hydrogen atom ([H]) | 108.4
C-O: methoxy radical (C[O]) + O=[N+]([O-])C=C(c1cc[c]cc1)C1CC1 | 102.4
C-C: COc1ccc([C]=C[N+](=O)[O-])cc1 + [CH]1CC1 | 101.4
C-H: [CH2]Oc1ccc(C(=C[N+](=O)[O-])C2CC2)cc1 + hydrogen atom ([H]) | 98.0
C-H: COc1ccc(C(=C[N+](=O)[O-])[C]2CC2)cc1 + hydrogen atom ([H]) | 94.5
C-N: [CH]=C(c1ccc(OC)cc1)C1CC1 + O=[N+][O-] | 70.6
C-O: methyl radical ([CH3]) + [O]c1ccc(C(=C[N+](=O)[O-])C2CC2)cc1 | 65.7

CP(C)C(=CC(F)(F)F)C1CC1:

C-F: CP(C)C(=C[C](F)F)C1CC1 + fluorine atom ([F]) | 115.0
C-H: CP(C)C(=[C]C(F)(F)F)C1CC1 + hydrogen atom ([H]) | 110.7
C-H: CP(C)C(=CC(F)(F)F)C1[CH]C1 + hydrogen atom ([H]) | 108.7
C-C: [CH]=C(C1CC1)P(C)C + F[C](F)F | 105.5
C-C: CP(C)[C]=CC(F)(F)F + [CH]1CC1 | 100.3
C-H: [CH2]P(C)C(=CC(F)(F)F)C1CC1 + hydrogen atom ([H]) | 97.7
C-H: CP(C)C(=CC(F)(F)F)[C]1CC1 + hydrogen atom ([H]) | 94.3
C-P: C[P]C + FC(F)(F)C=[C]C1CC1 | 79.5
C-P: methyl radical ([CH3]) + C[P]C(=CC(F)(F)F)C1CC1 | 71.2

CP(C)C=C(C(N)=O)C1CC1:

N-H: CP(C)C=C(C([NH])=O)C1CC1 + hydrogen atom ([H]) | 111.6
C-H: CP(C)C=C(C(N)=O)C1[CH]C1 + hydrogen atom ([H]) | 108.5
C-C: CP(C)C=[C]C(N)=O + [CH]1CC1 | 106.9
C-H: CP(C)[C]=C(C(N)=O)C1CC1 + hydrogen atom ([H]) | 100.7
C-N: CP(C)C=C([C]=O)C1CC1 + amino radical ([NH2]) | 97.3
C-H: [CH2]P(C)C=C(C(N)=O)C1CC1 + hydrogen atom ([H]) | 97.3
C-C: CP(C)C=[C]C1CC1 + N[C]=O | 93.5
C-H: CP(C)C=C([C]1CC1)C(N)=O + hydrogen atom ([H]) | 93.1
C-P: C[P]C + [CH]=C(C(N)=O)C1CC1 | 84.5
C-P: methyl radical ([CH3]) + C[P]C=C(C(N)=O)C1CC1 | 69.0